# Calculated geometry and vibrations (isolated molecules, Å, at the energy minimum)

## CC(C)(C)[C@H]1CCC[C@@H](Cc2ccccc2)C1, C17H26

Harmonic vibrations (cm^-1): 12, 27, 41, 58, 112, 141, 144, 211, 237, 247, 265, 272, 292, 301, 332, 340, 357, 389, 411, 414, 431, 451, 467, 496, 527, 558, 595, 629, 712, 759, 768, 811, 825, 852, 859, 873, 892, 913, 928, 943, 948, 949, 956, 974, 986, 994, 1003, 1019, 1035, 1040, 1050, 1068, 1081, 1100, 1109, 1126, 1139, 1160, 1170, 1178, 1198, 1224, 1234, 1243, 1264, 1282, 1293, 1299, 1310, 1323, 1334, 1344, 1355, 1366, 1376, 1384, 1389, 1394, 1400, 1403, 1407, 1429, 1484, 1484, 1486, 1489, 1492, 1493, 1495, 1498, 1506, 1513, 1517, 1528, 1532, 1631, 1654, 2970, 2990, 3003, 3009, 3016, 3022, 3023, 3025, 3027, 3033, 3059, 3068, 3072, 3089, 3092, 3094, 3098, 3102, 3113, 3118, 3120, 3164, 3169, 3184, 3194, 3206
Zero-point energy: 1029 kJ/mol
Entropy at 298.15 K (vibrations below 60 cm^-1 counted as 60): 542.8 J/(mol K)
Rotational constants (GHz): 0.703, 0.275, 0.225

43
CC(C)(C)[C@H]1CCC[C@@H](Cc2ccccc2)C1
C 1.340 1.944 1.535
C 1.136 2.307 0.062
C 2.446 2.068 -0.690
C 0.798 3.799 -0.003
C -0.037 1.479 -0.524
C -0.401 1.844 -1.965
C -1.629 1.074 -2.442
C -1.425 -0.430 -2.319
C -1.053 -0.819 -0.893
C -0.832 -2.331 -0.777
C -0.633 -2.790 0.641
C 0.627 -3.135 1.126
C 0.803 -3.517 2.453
C -0.284 -3.561 3.316
C -1.549 -3.222 2.844
C -1.718 -2.842 1.519
C 0.173 -0.035 -0.431
H 2.085 2.605 1.981
H 1.691 0.922 1.661
H 0.411 2.057 2.096
H 2.361 2.336 -1.743
H 3.238 2.680 -0.255
H 2.761 1.026 -0.626
H 1.562 4.378 0.516
H 0.749 4.163 -1.028
H -0.161 4.001 0.477
H -0.910 1.721 0.099
H 0.441 1.609 -2.624
H -0.590 2.913 -2.057
H -1.861 1.342 -3.474
H -2.492 1.369 -1.837
H -2.326 -0.965 -2.628
H -0.620 -0.745 -2.993
H -1.891 -0.551 -0.238
H 0.036 -2.609 -1.380
H -1.697 -2.843 -1.207
H 1.479 -3.103 0.458
H 1.789 -3.782 2.810
H -0.150 -3.860 4.346
H -2.403 -3.259 3.507
H -2.706 -2.583 1.156
H 0.418 -0.328 0.590
H 1.023 -0.326 -1.060

## O=Cc1ccc2c(O)c[nH]c2c1, C9H7NO2

Harmonic vibrations (cm^-1): 63, 80, 162, 169, 206, 245, 272, 292, 415, 431, 436, 493, 576, 608, 612, 616, 713, 763, 778, 779, 811, 835, 902, 954, 977, 1019, 1088, 1099, 1155, 1165, 1200, 1264, 1286, 1346, 1371, 1398, 1425, 1469, 1496, 1542, 1609, 1636, 1675, 1747, 2929, 3169, 3186, 3197, 3276, 3701, 3859
Zero-point energy: 374 kJ/mol
Entropy at 298.15 K (vibrations below 60 cm^-1 counted as 60): 414.6 J/(mol K)
Rotational constants (GHz): 2.486, 0.593, 0.479

19
O=Cc1ccc2c(O)c[nH]c2c1
O -3.352 1.443 -1.805
C -2.676 0.444 -1.923
C -1.475 0.147 -1.124
C -0.776 -1.054 -1.358
C 0.355 -1.374 -0.634
C 0.799 -0.473 0.345
C 1.895 -0.462 1.258
O 2.861 -1.409 1.414
C 1.825 0.694 1.983
N 0.722 1.415 1.565
C 0.083 0.731 0.568
C -1.054 1.054 -0.159
H -2.941 -0.326 -2.670
H -1.140 -1.728 -2.123
H 0.881 -2.300 -0.826
H 2.685 -2.131 0.809
H 2.471 1.053 2.763
H 0.450 2.311 1.920
H -1.613 1.966 -0.003

## CC(=O)O[C@H]1C(=O)NC(=O)[C@H]1CN, C7H10N2O4

Harmonic vibrations (cm^-1): 49, 55, 60, 91, 128, 136, 167, 211, 252, 272, 286, 330, 391, 438, 512, 564, 602, 627, 638, 656, 675, 722, 791, 828, 857, 887, 910, 966, 1013, 1023, 1051, 1074, 1122, 1149, 1172, 1209, 1258, 1278, 1286, 1340, 1351, 1369, 1373, 1394, 1415, 1422, 1480, 1487, 1509, 1660, 1808, 1813, 1857, 3020, 3066, 3082, 3107, 3114, 3140, 3185, 3527, 3618, 3626
Zero-point energy: 475 kJ/mol
Entropy at 298.15 K (vibrations below 60 cm^-1 counted as 60): 472.7 J/(mol K)
Rotational constants (GHz): 1.285, 0.617, 0.532

23
CC(=O)O[C@H]1C(=O)NC(=O)[C@H]1CN
C -0.446 1.678 -2.812
C 0.481 1.012 -1.844
O 1.521 0.472 -2.110
O -0.008 1.086 -0.583
C 0.835 0.518 0.409
C 0.426 1.067 1.772
O 0.086 2.188 2.039
N 0.585 0.023 2.661
C 0.745 -1.215 2.060
O 0.834 -2.262 2.646
C 0.752 -1.005 0.553
C -0.525 -1.610 -0.026
N -1.697 -0.999 0.593
H -0.590 2.716 -2.524
H -0.031 1.615 -3.811
H -1.419 1.189 -2.780
H 1.863 0.825 0.220
H 0.414 0.123 3.648
H 1.618 -1.499 0.118
H -0.496 -1.520 -1.116
H -0.518 -2.671 0.217
H -1.932 -0.127 0.140
H -2.499 -1.607 0.530